Computed conformers of NCc1nc(Cl)nc(Cl)c1NN (isolated molecules, atoms numbered as in the SMILES, hydrogens last, ±0.4 kJ/mol):

conformer: shape | relative energy (kJ/mol)
1: H13-N1-C2-C3 -60°; N1-C2-C3-N4 -84°; C8-C10-N11-N12 124°; C10-N11-N12-H18 -92° | 0.0
2: H13-N1-C2-C3 63°; N1-C2-C3-N4 24°; C8-C10-N11-N12 126°; C10-N11-N12-H18 -90° | 1.0
3: H13-N1-C2-C3 177°; N1-C2-C3-N4 126°; C8-C10-N11-N12 64°; C10-N11-N12-H18 -85°; hydrogen bond N11-H···N1 2.14 Å | 2.5
4: H13-N1-C2-C3 -49°; N1-C2-C3-N4 25°; C8-C10-N11-N12 121°; C10-N11-N12-H18 -29° | 4.5
5: H13-N1-C2-C3 -46°; N1-C2-C3-N4 30°; C8-C10-N11-N12 125°; C10-N11-N12-H18 -90° | 4.5